**Conformers, calculated (gas phase, atoms numbered as in the SMILES, hydrogens last, machine-learned potential, ±0.4 kJ/mol)**

C#C/C=C(/n1cnnc1Sc1ncn[nH]1)[Si](C)(C)C:

| conformer | shape | relative energy (kJ/mol) |
| --- | --- | --- |
| 1 | C3-C4-N5-C6 77°; N8-C9-S10-C11 25°; C9-S10-C11-N12 166°; C3-C4-Si16-C17 -59°; hydrogen bond N15-H···N8 2.01 Å | 0.00 |
| 2 | C3-C4-N5-C6 82°; N8-C9-S10-C11 16°; C9-S10-C11-N12 171°; C3-C4-Si16-C17 -178°; hydrogen bond N15-H···N8 1.99 Å | 0.11 |
| 3 | C3-C4-N5-C6 -75°; N8-C9-S10-C11 -36°; C9-S10-C11-N12 -159°; C3-C4-Si16-C17 176°; hydrogen bond N15-H···N8 2.06 Å | 0.24 |

C#C/C=C(\n1cnnc1Sc1ncn[nH]1)[Si](C)(C)C:

| conformer | shape | relative energy (kJ/mol) |
| --- | --- | --- |
| 1 | C3-C4-N5-C6 107°; N8-C9-S10-C11 13°; C9-S10-C11-N12 172°; C3-C4-Si16-C17 -118°; hydrogen bond N15-H···N8 1.98 Å | 0.00 |
| 2 | C3-C4-N5-C6 109°; N8-C9-S10-C11 26°; C9-S10-C11-N12 165°; C3-C4-Si16-C17 1°; hydrogen bond N15-H···N8 2.01 Å | 0.29 |
| 3 | C3-C4-N5-C6 116°; N8-C9-S10-C11 44°; C9-S10-C11-N12 156°; C3-C4-Si16-C17 119°; hydrogen bond N15-H···N8 2.10 Å | 1.02 |
| 4 | C3-C4-N5-C6 65°; N8-C9-S10-C11 40°; C9-S10-C11-N12 157°; C3-C4-Si16-C17 71°; hydrogen bond N15-H···N8 2.08 Å | 3.59 |